Enthalpies of homolysis (calculated, isolated molecules, 298.15 K, machine-learned potential, ±1.9 kJ/mol):

CC(C)CN=CCc1ccccc1:

bond	radicals formed	enthalpy of homolysis (kJ/mol)
C-H	CC(C)CN=CCc1[c]cccc1 + hydrogen atom ([H])	473
C-H	CC(C)CN=CCc1cc[c]cc1 + hydrogen atom ([H])	472
C-H	CC(C)CN=CCc1c[c]ccc1 + hydrogen atom ([H])	471
C-H	[CH2]C(C)CN=CCc1ccccc1 + hydrogen atom ([H])	426
C-H	C[C](C)CN=CCc1ccccc1 + hydrogen atom ([H])	408
C-H	CC(C)CN=[C]Cc1ccccc1 + hydrogen atom ([H])	408
C-C	[CH2]C=NCC(C)C + phenyl radical ([c]1ccccc1)	385
C-C	methyl radical ([CH3]) + C[CH]CN=CCc1ccccc1	376
C-H	CC(C)[CH]N=CCc1ccccc1 + hydrogen atom ([H])	366
C-H	CC(C)CN=C[CH]c1ccccc1 + hydrogen atom ([H])	341
C-C	[CH]=NCC(C)C + benzyl radical ([CH2]c1ccccc1)	328
C-C	isopropyl radical (C[CH]C) + [CH2]N=CCc1ccccc1	325
C-N	[CH2]C(C)C + [N]=CCc1ccccc1	321

CC=NCC:

bond	radicals formed	enthalpy of homolysis (kJ/mol)
C-H	[CH2]CN=CC + hydrogen atom ([H])	427
C-H	C[C]=NCC + hydrogen atom ([H])	405
C-H	[CH2]C=NCC + hydrogen atom ([H])	381
C-C	methyl radical ([CH3]) + [CH]=NCC	379
C-H	C[CH]N=CC + hydrogen atom ([H])	360
C-C	[CH2]N=CC + methyl radical ([CH3])	329
C-N	CC=[N] + ethyl radical ([CH2]C)	313

CC=NCC(=O)OC:

bond	radicals formed	enthalpy of homolysis (kJ/mol)
C-H	[CH2]OC(=O)CN=CC + hydrogen atom ([H])	418
C-O	CC=NC[C]=O + methoxy radical (C[O])	418
C-H	C[C]=NCC(=O)OC + hydrogen atom ([H])	407
C-C	methyl radical ([CH3]) + [CH]=NCC(=O)OC	384
C-H	[CH2]C=NCC(=O)OC + hydrogen atom ([H])	383
C-O	CC=NCC([O])=O + methyl radical ([CH3])	367
C-H	CC=N[CH]C(=O)OC + hydrogen atom ([H])	353
C-C	[CH2]N=CC + CO[C]=O	334
C-N	CC=[N] + [CH2]C(=O)OC	288

CC=NCC(C)=O:

bond	radicals formed	enthalpy of homolysis (kJ/mol)
C-H	C[C]=NCC(C)=O + hydrogen atom ([H])	408
C-H	[CH2]C(=O)CN=CC + hydrogen atom ([H])	401
C-C	methyl radical ([CH3]) + [CH]=NCC(C)=O	385
C-H	[CH2]C=NCC(C)=O + hydrogen atom ([H])	380
C-C	CC=NC[C]=O + methyl radical ([CH3])	359
C-H	CC=N[CH]C(C)=O + hydrogen atom ([H])	341
C-C	[CH2]N=CC + acetyl radical (C[C]=O)	298
C-N	CC=[N] + [CH2]C(C)=O	287